# Vibrations, computed (gas phase, harmonic)

## C=CC[C@H](O)CC(=O)C[S@](C)=O, C8H14O3S

Vibrational wavenumbers, cm⁻¹: 39, 44, 62, 92, 103, 121, 142, 160, 213, 224, 263, 301, 350, 368, 385, 397, 456, 486, 557, 594, 638, 676, 707, 726, 828, 875, 891, 904, 933, 955, 961, 981, 1020, 1034, 1045, 1076, 1108, 1130, 1149, 1172, 1224, 1247, 1276, 1296, 1313, 1337, 1338, 1358, 1397, 1436, 1450, 1455, 1457, 1461, 1474, 1480, 1693, 1769, 3007, 3025, 3029, 3045, 3056, 3081, 3117, 3130, 3139, 3152, 3160, 3175, 3232, 3665
Zero-point energy: 133.9 kcal/mol
Entropy at 298.15 K (vibrations below 60 cm^-1 counted as 60): 498.1 J/(mol K)
Rotational constants (GHz): 1.276, 0.438, 0.374

## C=CC[C@H](O)CC(=O)C[S@@](C)=O, C8H14O3S

Vibrational wavenumbers, cm⁻¹: 28, 43, 57, 69, 103, 121, 154, 183, 217, 238, 261, 312, 338, 347, 388, 401, 457, 512, 539, 548, 624, 674, 701, 724, 839, 868, 888, 911, 915, 937, 958, 983, 1008, 1032, 1064, 1072, 1099, 1130, 1165, 1181, 1231, 1246, 1254, 1275, 1317, 1343, 1368, 1370, 1406, 1428, 1449, 1454, 1456, 1459, 1469, 1481, 1692, 1742, 3011, 3024, 3042, 3050, 3070, 3074, 3090, 3139, 3146, 3156, 3167, 3171, 3232, 3793
Zero-point energy: 133.9 kcal/mol
Entropy at 298.15 K (vibrations below 60 cm^-1 counted as 60): 499.2 J/(mol K)
Rotational constants (GHz): 1.460, 0.404, 0.356

## COC(=O)[C@H]1C[C@H]1C=O, C6H8O3

Vibrational wavenumbers, cm⁻¹: 42, 86, 134, 162, 186, 223, 292, 350, 354, 427, 500, 675, 778, 840, 847, 881, 921, 980, 1038, 1046, 1089, 1115, 1138, 1186, 1191, 1211, 1220, 1248, 1352, 1427, 1442, 1480, 1496, 1497, 1508, 1764, 1786, 2998, 3069, 3151, 3153, 3186, 3197, 3214, 3254
Zero-point energy: 84.5 kcal/mol
Entropy at 298.15 K (vibrations below 60 cm^-1 counted as 60): 396.4 J/(mol K)
Rotational constants (GHz): 3.005, 1.001, 0.884

## COC(=O)[C@H]1C[C@@H]1C=O, C6H8O3

Vibrational wavenumbers, cm⁻¹: 53, 82, 115, 155, 169, 220, 232, 314, 355, 420, 677, 705, 753, 834, 846, 887, 941, 984, 1042, 1053, 1074, 1097, 1127, 1144, 1186, 1211, 1225, 1245, 1357, 1418, 1440, 1475, 1496, 1497, 1508, 1761, 1788, 2958, 3068, 3151, 3156, 3184, 3203, 3217, 3263
Zero-point energy: 84.5 kcal/mol
Entropy at 298.15 K (vibrations below 60 cm^-1 counted as 60): 400.1 J/(mol K)
Rotational constants (GHz): 4.187, 0.850, 0.784

## C#CCCC(=C=O)CCl, C7H7ClO

Vibrational wavenumbers, cm⁻¹: 3, 59, 66, 140, 161, 216, 248, 335, 367, 429, 526, 566, 647, 654, 660, 702, 749, 833, 900, 951, 1011, 1043, 1172, 1191, 1255, 1269, 1286, 1347, 1372, 1444, 1481, 1486, 1502, 2176, 2187, 3046, 3051, 3089, 3092, 3107, 3158, 3464
Zero-point energy: 75.0 kcal/mol
Entropy at 298.15 K (vibrations below 60 cm^-1 counted as 60): 418.7 J/(mol K)
Rotational constants (GHz): 1.658, 0.896, 0.666

## C#CCC[C@H](CC)N=O, C7H11NO

Vibrational wavenumbers, cm⁻¹: 49, 59, 80, 95, 109, 194, 230, 296, 329, 353, 383, 444, 507, 601, 649, 654, 751, 764, 888, 914, 968, 1017, 1030, 1066, 1094, 1133, 1151, 1228, 1269, 1295, 1320, 1337, 1364, 1386, 1398, 1425, 1478, 1488, 1494, 1509, 1513, 1587, 2178, 3036, 3042, 3043, 3044, 3056, 3081, 3086, 3108, 3120, 3125, 3463
Zero-point energy: 104.8 kcal/mol
Entropy at 298.15 K (vibrations below 60 cm^-1 counted as 60): 430.4 J/(mol K)
Rotational constants (GHz): 3.407, 0.754, 0.644